Computed positions (Å), displacements from the relaxed shape (Å), forces (eV/Å, ±0.009) and work on the way back, half of force times distance (eV), distorted molecules. Atoms in the order of the SMILES, hydrogens last

CN(C)CC(=O)C(=O)CN

atom x y z dx dy dz Fx Fy Fz work
C1 -0.527 -1.248 -2.320 0.000 0.000 0.000 -0.088 0.055 0.005 0.000
N2 0.245 -0.663 -1.237 0.000 0.000 0.000 0.235 -0.878 -0.014 0.000
C3 1.639 -1.173 -1.297 0.004 -0.087 0.007 -0.004 6.111 -0.348 0.267
C4 0.147 0.790 -1.236 0.000 0.000 0.000 0.332 -0.182 0.006 0.000
C5 0.417 1.222 0.183 0.000 0.000 0.000 0.039 0.004 0.007 0.000
O6 1.431 1.766 0.560 0.000 0.000 0.000 -0.024 -0.014 -0.007 0.000
C7 -0.690 0.890 1.190 0.000 0.000 0.000 0.019 -0.008 0.014 0.000
O8 -1.848 0.930 0.841 0.000 0.000 0.000 -0.020 0.007 -0.003 0.000
C9 -0.250 0.573 2.602 0.000 0.000 0.000 -0.035 -0.006 -0.006 0.000
N10 -1.318 0.356 3.551 0.000 0.000 0.000 0.041 -0.007 -0.009 0.000
H11 -0.446 -2.332 -2.274 0.000 0.000 0.000 -0.018 0.009 -0.006 0.000
H12 -1.574 -0.974 -2.211 0.000 0.000 0.000 -0.016 -0.010 -0.024 0.000
H13 -0.174 -0.916 -3.308 0.000 0.000 0.000 0.002 -0.011 0.000 0.000
H14 2.202 -0.643 -0.487 0.000 0.000 0.000 -0.302 -0.789 -0.512 0.000
H15 1.688 -2.169 -1.213 0.000 0.000 0.000 0.048 -3.577 0.316 0.000
H16 2.108 -0.789 -2.251 0.000 0.000 0.000 -0.228 -0.689 0.603 0.000
H17 -0.871 1.077 -1.494 0.000 0.000 0.000 0.005 -0.058 -0.013 0.000
H18 0.855 1.275 -1.918 0.000 0.000 0.000 0.019 0.030 -0.015 0.000
H19 0.403 1.378 2.938 0.000 0.000 0.000 0.017 0.016 0.009 0.000
H20 0.388 -0.313 2.544 0.000 0.000 0.000 0.005 -0.009 -0.001 0.000
H21 -1.966 -0.329 3.182 0.000 0.000 0.000 -0.010 -0.012 -0.005 0.000
H22 -1.855 1.206 3.657 0.000 0.000 0.000 -0.018 0.020 0.004 0.000

Sum of the work: 0.267 eV. Energy above the relaxed shape: 0.252 eV

CC(=O)CCC#COc1ccccc1

atom x y z dx dy dz Fx Fy Fz work
C1 2.230 -0.067 -2.934 0.134 -0.103 -0.039 -11.647 12.320 -5.016 1.317
C2 0.588 -0.507 -2.510 -0.145 -0.016 0.023 6.910 -2.981 3.805 0.433
O3 0.658 -1.356 -1.567 0.070 0.070 0.208 -1.716 2.336 -2.947 0.285
C4 -0.501 0.211 -3.065 -0.053 -0.003 0.102 -1.133 -1.083 -1.728 0.056
C5 -1.840 -0.096 -2.497 -0.065 0.036 0.006 3.932 -0.859 3.464 0.133
C6 -1.886 0.440 -1.141 -0.063 0.106 -0.024 0.003 0.339 5.622 0.050
C7 -1.765 0.649 0.117 0.020 -0.067 0.095 -1.719 -4.359 -16.906 0.674
O8 -1.745 1.125 1.176 0.017 0.000 -0.089 1.043 2.413 9.036 0.393
C9 -0.869 0.415 2.033 -0.039 -0.101 -0.073 -1.993 6.824 7.357 0.574
C10 0.027 -0.549 1.735 -0.014 -0.081 0.065 -0.692 -0.257 -1.233 0.025
C11 0.901 -1.109 2.602 -0.033 -0.098 0.010 1.329 2.030 0.079 0.121
C12 0.833 -0.392 3.954 -0.117 0.183 0.044 16.821 -18.908 -6.713 2.862
C13 0.001 0.327 4.272 -0.060 -0.089 -0.048 -13.534 17.204 6.391 0.513
C14 -0.908 1.204 3.324 -0.072 0.235 -0.094 10.794 -14.753 -4.460 1.912
H15 2.131 0.368 -4.125 -0.036 0.136 -0.160 1.181 -1.789 3.373 0.413
H16 2.153 1.089 -2.260 -0.097 0.104 0.121 0.839 -3.527 -1.868 0.337
H17 2.759 -0.702 -2.558 -0.104 -0.033 0.029 6.438 -6.992 3.547 0.168
H18 -0.300 1.220 -3.078 -0.032 -0.070 0.065 0.664 2.414 0.246 0.087
H19 -0.532 -0.047 -4.117 -0.070 0.026 0.106 0.181 -0.211 -0.539 0.038
H20 -1.891 -1.129 -2.626 0.027 0.082 -0.102 -0.748 -1.921 0.644 0.122
H21 -2.477 0.308 -3.100 0.114 -0.010 -0.032 -4.282 2.558 -3.265 0.205
H22 -0.078 -0.679 0.715 -0.101 0.130 0.070 0.728 -1.520 -2.298 0.216
H23 1.783 -1.638 2.043 0.164 0.143 -0.223 -1.644 0.581 2.052 0.322
H24 1.715 -1.165 4.588 0.069 -0.161 -0.028 -2.689 3.226 -0.762 0.342
H25 0.219 0.833 5.269 0.154 0.074 -0.075 -1.098 -0.766 -0.823 0.082
H26 -1.548 1.790 3.541 -0.012 0.052 -0.169 -7.969 7.682 2.943 0.001

Sum of the work: 11.681 eV. Energy above the relaxed shape: 11.301 eV